Computed forces (hartree/bohr, ±0.00018) and positions (bohr), distorted molecules. Atoms in the order of the SMILES, hydrogens last

N=C(O)Cc1ccncc1:

Energy above the relaxed shape: 0.4196 hartree

atom Fx Fy Fz x y z
N1 0.1570 0.0613 0.0611 0.838 -4.569 -1.656
C2 -0.0354 -0.2115 -0.0747 -1.076 -3.312 -1.884
O3 -0.1756 0.3007 0.0088 -2.807 -5.152 -3.029
C4 0.0093 0.2861 -0.0392 -2.389 -1.497 -0.933
C5 -0.0829 -0.1028 -0.0277 -0.320 0.846 0.211
C6 -0.1920 -0.1667 -0.3001 1.172 2.547 -0.757
C7 0.2346 0.2057 0.1798 2.502 4.213 -0.224
N8 -0.0427 -0.0453 0.0484 3.214 4.251 2.456
C9 0.0123 0.0687 -0.2304 1.761 2.319 4.201
C10 0.0921 0.0641 0.1649 -0.095 0.778 2.583
H11 -0.0351 -0.0506 -0.0325 2.211 -3.201 -0.566
H12 0.1528 -0.2628 -0.0156 -2.086 -6.467 -3.108
H13 0.0177 -0.0463 0.0369 -3.214 -0.062 -2.695
H14 -0.0541 -0.0233 0.0521 -3.844 -1.317 0.246
H15 0.0231 -0.0005 0.0513 0.594 2.571 -3.139
H16 -0.0176 0.0037 -0.0013 3.869 5.302 -1.313
H17 0.0075 -0.0019 0.0599 2.111 2.521 6.059
H18 -0.0709 -0.0786 0.0585 -0.850 -0.095 4.003

Cc1ccc(N(C(=O)O)C(F)(F)F)cc1:

Energy above the relaxed shape: 0.0400 hartree

atom Fx Fy Fz x y z
C1 -0.0006 0.0003 0.0005 6.412 -2.510 1.611
C2 0.0003 -0.0006 -0.0003 3.857 -1.448 0.975
C3 0.0008 0.0025 0.0010 2.760 -1.859 -1.383
C4 -0.0058 0.0023 -0.0024 0.395 -0.874 -1.964
C5 -0.0346 -0.0092 0.0034 -0.889 0.542 -0.173
N6 0.2420 0.1441 -0.0390 -3.601 1.395 -0.717
C7 -0.1316 -0.0898 0.0195 -5.520 0.157 -0.469
O8 -0.0270 -0.0010 -0.0052 -7.569 0.749 -1.248
O9 -0.0080 -0.0172 0.0076 -5.045 -1.976 0.832
C10 -0.0333 -0.0174 0.0040 -3.514 3.825 -2.197
F11 0.0048 0.0017 0.0007 -5.248 5.386 -1.290
F12 0.0051 -0.0012 0.0043 -4.072 3.386 -4.616
F13 -0.0073 -0.0161 0.0079 -1.297 5.004 -2.138
C14 -0.0056 0.0029 -0.0010 0.171 0.984 2.186
C15 0.0005 0.0012 -0.0022 2.529 -0.013 2.748
H16 0.0001 -0.0002 -0.0002 7.108 -3.720 0.104
H17 0.0001 -0.0001 0.0000 6.333 -3.619 3.343
H18 -0.0001 -0.0001 -0.0001 7.781 -0.999 1.903
H19 -0.0001 0.0000 -0.0003 3.759 -2.967 -2.779
H20 -0.0001 -0.0012 0.0005 -0.454 -1.205 -3.794
H21 0.0006 -0.0002 0.0001 -6.653 -2.822 0.957
H22 -0.0002 -0.0010 0.0008 -0.858 2.091 3.560
H23 -0.0001 0.0003 0.0003 3.351 0.324 4.588

CC(=O)OCC(=O)c1ccc(C(F)(F)F)cc1:

Energy above the relaxed shape: 0.2674 hartree

atom Fx Fy Fz x y z
C1 0.0954 -0.0504 -0.1538 -7.270 3.014 -5.670
C2 -0.1071 0.2572 0.0716 -5.586 1.372 -4.191
O3 0.0887 -0.2674 -0.0426 -5.002 -0.576 -4.384
O4 0.0355 -0.0038 0.0773 -5.293 2.813 -2.082
C5 -0.0331 -0.0012 -0.2280 -3.557 1.398 0.106
C6 0.0824 0.0391 -0.0333 -1.158 1.350 -1.248
O7 -0.0453 -0.0252 0.0421 -0.387 2.453 -3.217
C8 0.1187 -0.0075 0.0278 0.782 0.077 0.186
C9 -0.0404 -0.0792 0.1570 3.613 0.123 -0.528
C10 -0.3095 0.0618 0.1112 5.709 -1.046 0.815
C11 0.1306 -0.0109 -0.0283 4.614 -2.079 3.204
C12 0.0171 -0.0223 -0.0191 6.868 -3.198 4.814
F13 -0.0131 0.0343 -0.0280 8.847 -4.404 3.562
F14 -0.0463 -0.0296 0.0448 6.225 -5.085 6.201
F15 -0.0042 0.0213 -0.0003 8.007 -1.547 6.298
C16 0.0214 -0.0074 0.0444 2.205 -2.090 4.019
C17 -0.1062 -0.0165 0.0097 0.491 -0.807 2.595
H18 -0.0942 0.0436 0.0594 -8.857 3.704 -5.121
H19 -0.0154 -0.0140 0.0143 -6.068 4.540 -6.575
H20 0.0129 0.0222 0.0303 -7.874 1.789 -7.439
H21 -0.0161 0.0758 0.1351 -3.779 2.138 1.690
H22 -0.0207 -0.0553 0.0085 -4.308 -0.358 -0.116
H23 0.0297 0.0619 -0.1732 3.797 0.654 -2.167
H24 0.1839 -0.0457 -0.0865 7.140 -1.480 -0.004
H25 0.0000 0.0128 -0.0282 1.809 -2.948 5.934
H26 0.0353 0.0065 -0.0121 -1.556 -0.955 3.374

CC#CC[C@H](C#N)CCl:

Energy above the relaxed shape: 0.0062 hartree

atom Fx Fy Fz x y z
C1 0.0171 0.0266 0.0345 6.241 0.880 -0.839
C2 -0.0230 -0.0091 0.0016 3.730 0.651 0.259
C3 0.0220 0.0077 0.0043 1.610 0.290 1.074
C4 -0.0045 -0.0075 0.0013 -0.886 0.031 2.223
C5 -0.0011 0.0240 0.0232 -2.910 0.479 0.159
C6 -0.0079 -0.0084 0.0003 -5.398 0.418 1.343
N7 -0.0003 0.0020 0.0007 -7.357 0.299 2.300
C8 0.0047 -0.0103 -0.0233 -2.698 -1.232 -2.050
Cl9 0.0011 0.0022 -0.0026 -3.115 -4.460 -1.164
H10 -0.0007 -0.0052 -0.0201 6.301 0.341 -2.761
H11 -0.0055 -0.0239 -0.0051 6.890 2.912 -0.644
H12 -0.0067 0.0060 -0.0073 7.590 -0.294 0.248
H13 0.0025 0.0089 -0.0028 -1.154 -1.907 2.961
H14 0.0036 -0.0060 -0.0124 -1.185 1.342 3.834
H15 0.0049 -0.0027 -0.0040 -2.722 2.439 -0.485
H16 -0.0007 -0.0027 0.0082 -0.861 -1.034 -2.978
H17 -0.0055 -0.0017 0.0034 -4.078 -0.790 -3.503

C=CCCC(OC)(OC)SC:

Energy above the relaxed shape: 0.0139 hartree

atom Fx Fy Fz x y z
C1 0.0126 -0.0089 0.0019 3.014 6.226 -1.050
C2 -0.0121 0.0252 -0.0013 2.074 3.946 -1.677
C3 -0.0014 -0.0149 0.0033 3.228 1.492 -1.072
C4 -0.0120 0.0148 0.0372 1.813 -0.154 0.830
C5 0.0360 -0.0220 -0.0293 -0.910 -0.975 0.195
O6 -0.0192 0.0349 0.0111 -2.615 0.876 -0.217
C7 -0.0179 0.0087 0.0060 -2.951 2.503 1.905
O8 -0.0184 -0.0140 0.0103 -1.572 -2.619 2.074
C9 0.0465 -0.0259 0.0104 -4.120 -3.678 1.861
S10 0.0072 -0.0127 0.0060 -0.992 -2.410 -3.029
C11 -0.0251 -0.0010 0.0074 1.224 -4.982 -2.474
H12 -0.0132 0.0028 -0.0060 4.856 6.301 -0.058
H13 0.0027 -0.0117 0.0027 2.123 8.027 -1.556
H14 -0.0038 0.0009 -0.0033 0.286 3.866 -2.649
H15 0.0013 0.0005 -0.0082 3.459 0.357 -2.758
H16 0.0157 -0.0008 0.0067 5.065 1.862 -0.321
H17 0.0052 -0.0147 -0.0208 1.620 0.945 2.680
H18 -0.0034 0.0094 -0.0055 2.865 -1.888 1.325
H19 0.0095 -0.0070 -0.0002 -4.714 3.573 1.576
H20 0.0019 -0.0022 -0.0039 -1.419 3.858 2.147
H21 0.0009 0.0013 -0.0048 -3.165 1.414 3.658
H22 -0.0245 0.0209 -0.0043 -5.416 -2.213 1.630
H23 -0.0051 0.0049 0.0053 -4.122 -4.997 0.259
H24 -0.0035 0.0045 -0.0095 -4.351 -4.686 3.664
H25 0.0265 0.0113 -0.0002 3.102 -4.352 -2.417
H26 -0.0026 -0.0075 -0.0140 1.030 -6.318 -3.968
H27 -0.0039 0.0033 0.0028 0.818 -5.992 -0.731

O=C/C(=C/B(O)O)C1CC1:

Energy above the relaxed shape: 0.3208 hartree

atom Fx Fy Fz x y z
O1 0.0333 -0.0160 -0.0764 -2.397 3.532 4.177
C2 -0.1024 0.1369 0.0406 -1.672 3.356 1.867
C3 0.0631 -0.0346 -0.1594 -0.337 1.549 0.664
C4 -0.0588 -0.0029 0.2088 0.424 1.813 -2.218
B5 0.0162 -0.0358 0.0201 2.088 0.434 -3.767
O6 0.0764 -0.0801 0.1202 3.624 -1.273 -3.002
O7 -0.0664 0.0904 -0.1490 1.952 0.406 -6.167
C8 -0.1954 -0.1489 -0.1576 0.378 -0.478 2.271
C9 0.2277 -0.0701 0.0999 -1.757 -2.021 3.173
C10 -0.1702 0.2246 -0.0538 0.223 -3.652 1.178
H11 0.0200 -0.0454 0.0425 -2.402 5.154 0.341
H12 -0.0494 0.0826 -0.0353 -0.471 3.248 -2.960
H13 -0.0116 0.0191 -0.0828 3.740 -1.660 -0.990
H14 0.0542 -0.0713 0.0304 0.730 1.956 -6.905
H15 0.1964 0.0620 0.1623 1.638 0.090 3.186
H16 0.0083 0.0142 -0.0676 -1.620 -2.658 5.505
H17 -0.1824 0.0222 -0.0434 -3.481 -1.969 3.055
H18 0.0222 -0.0173 0.0051 -0.849 -3.600 -0.591
H19 0.1187 -0.1297 0.0954 1.226 -4.643 2.147